Bond dissociation enthalpy by substituent (calculated, isolated molecules, 298.15 K, machine-learned potential, ±0.5 kcal/mol)

substituent	molecule	product	bond dissociation enthalpy (kcal/mol)
cyano	CC(=O)NCC#CCC#N	[C]#CCNC(C)=O + [CH2]C#N	114.3
formyl	CC(=O)NCC#CCC=O	[C]#CCNC(C)=O + [CH2]C=O	117.1
mercapto	CC(=O)NCC#CCS	[C]#CCNC(C)=O + [CH2]S	117.2
acetoxy	CC(=O)NCC#CCOC(C)=O	[C]#CCNC(C)=O + [CH2]OC(C)=O	122.2
fluoro	CC(=O)NCC#CCF	[C]#CCNC(C)=O + [CH2]F	123.5
methyl	CCC#CCNC(C)=O	[CH2]C + [C]#CCNC(C)=O	124.9
carbamoyl	CC(=O)NCC#CCC(N)=O	[C]#CCNC(C)=O + [CH2]C(N)=O	125.2
hydroxymethyl	CC(=O)NCC#CCCO	[C]#CCNC(C)=O + [CH2]CO	128.1

substituent	molecule	product	bond dissociation enthalpy (kcal/mol)
methylthio	CSCC(N)O	CSC[CH]O + [NH2]	87.2
hydroxy	NC(O)CO	[NH2] + O[CH]CO	88.2
H	CC(N)O	C[CH]O + [NH2]	88.4
methoxycarbonyl	COC(=O)CC(N)O	COC(=O)C[CH]O + [NH2]	88.5
acetyl	CC(=O)CC(N)O	CC(=O)C[CH]O + [NH2]	88.5
formyl	NC(O)CC=O	[NH2] + O=CC[CH]O	88.8
2-thienyl	NC(O)Cc1cccs1	[NH2] + O[CH]Cc1cccs1	89.3
dihydroxyboryl	NC(O)CB(O)O	[NH2] + O[CH]CB(O)O	90.7